Computed isomers of C17H28N2O4S (isolated molecules, 298.15 K, from a machine-learned potential, ±1 kcal/mol)

isomer: ΔH relative to the lowest isomer listed (kcal/mol)
COC(=O)[C@H]1CC[C@@H](NC(=O)N[C@H]2C[C@H]3CCCC[C@]3(SC)C2)O1: 0.0
NC(=O)[C@H]1CSC[C@H]2C[C@H](NC(=O)[C@H]3CCCCO3)CCC[C@H]2O1: 8.5
CC(=O)N[C@H]1[C@@H](S(=O)(=O)[C@@]23C[C@@H]2CCC[C@H]3C)N[C@@]2(C)OCC[C@H]12: 52.7